**Conformers, calculated (gas phase, atoms numbered as in the SMILES, hydrogens last, from a machine-learned potential, ±0.004 eV)**

**COC(=O)CCCCCC(C)(C)C**

conformer	shape	relative energy (eV)
1	C1-O2-C3-O4 1°; O2-C3-C5-C6 -164°; C3-C5-C6-C7 70°; C5-C6-C7-C8 180°; C6-C7-C8-C9 -179°	0.000
2	C1-O2-C3-O4 1°; O2-C3-C5-C6 142°; C3-C5-C6-C7 -79°; C5-C6-C7-C8 59°; C6-C7-C8-C9 176°	0.020
3	C1-O2-C3-O4 1°; O2-C3-C5-C6 79°; C3-C5-C6-C7 179°; C5-C6-C7-C8 -180°; C6-C7-C8-C9 180°	0.034
4	C1-O2-C3-O4 0°; O2-C3-C5-C6 -179°; C3-C5-C6-C7 -179°; C5-C6-C7-C8 175°; C6-C7-C8-C9 65°	0.037
5	C1-O2-C3-O4 0°; O2-C3-C5-C6 176°; C3-C5-C6-C7 -174°; C5-C6-C7-C8 -58°; C6-C7-C8-C9 -59°	0.046

**COC(=O)[C@H](O)[C@@H](O)c1cncnn1**

conformer	shape	relative energy (eV)
1	C1-O2-C3-O4 -2°; O2-C3-C5-O6 -18°; C3-C5-O6-H19 -56°; C3-C5-C7-O8 -67°; C5-C7-O8-H21 52°; hydrogen bond O6-H···N14 2.15 Å; hydrogen bond O8-H···O4 1.98 Å	0.000
2	C1-O2-C3-O4 1°; O2-C3-C5-O6 176°; C3-C5-O6-H19 11°; C3-C5-C7-O8 65°; C5-C7-O8-H21 41°; hydrogen bond O6-H···O4 2.03 Å; hydrogen bond O8-H···O6 2.18 Å	0.005
3	C1-O2-C3-O4 5°; O2-C3-C5-O6 -174°; C3-C5-O6-H19 -1°; C3-C5-C7-O8 -75°; C5-C7-O8-H21 84°; hydrogen bond O6-H···O4 2.02 Å	0.006
4	C1-O2-C3-O4 -2°; O2-C3-C5-O6 -89°; C3-C5-O6-H19 -79°; C3-C5-C7-O8 68°; C5-C7-O8-H21 -62°; hydrogen bond O6-H···O8 2.24 Å; hydrogen bond O8-H···O4 2.01 Å	0.082
5	C1-O2-C3-O4 0°; O2-C3-C5-O6 168°; C3-C5-O6-H19 -50°; C3-C5-C7-O8 -73°; C5-C7-O8-H21 53°; hydrogen bond O6-H···N14 2.27 Å	0.119

**C1=C(C2CC2)[C@H]1[C@H]1CO1**

conformer	shape	relative energy (eV)
1	C1-C2-C3-C4 -147°; C2-C6-C7-C8 -164°	0.000
2	C1-C2-C3-C4 15°; C2-C6-C7-C8 -172°	0.104

19
C1=C(C2CC2)[C@H]1[C@H]1CO1 conformer 1, 0.000 eV
C -1.3074 0.1856 -1.6473
C -0.5749 0.7898 -0.7645
C -0.1688 1.9142 0.0519
C 1.3028 2.0509 0.3764
C 0.3552 1.6097 1.4401
C -0.2288 -0.6515 -1.0106
C -0.5701 -1.6654 0.0242
C 0.0288 -2.9976 0.0299
O 0.4818 -1.9978 0.9481
H -2.1067 0.1954 -2.3628
H -0.7313 2.8273 -0.0740
H 1.6978 3.0535 0.4214
H 1.9633 1.3073 -0.0419
H 0.3835 0.5704 1.7312
H 0.0977 2.3101 2.2189
H 0.6748 -0.8875 -1.5717
H -1.5387 -1.5346 0.4979
H 0.7390 -3.2513 -0.7480
H -0.4981 -3.8284 0.4808

19
C1=C(C2CC2)[C@H]1[C@H]1CO1 conformer 2, 0.104 eV
C 0.2022 0.8247 -1.2259
C 0.3651 -0.0905 -0.3193
C 1.1977 -1.0479 0.3904
C 2.6959 -0.9434 0.2603
C 1.9778 -2.0597 -0.4256
C -1.0431 0.4064 -0.4891
C -1.6434 1.2978 0.5413
C -3.0595 1.6565 0.5141
O -2.5746 0.6840 1.4441
H 0.5932 1.4432 -2.0117
H 0.8042 -1.3958 1.3334
H 3.2862 -1.1743 1.1331
H 3.0682 -0.1350 -0.3506
H 1.8633 -2.0030 -1.4970
H 2.0664 -3.0546 -0.0179
H -1.7750 -0.2322 -0.9830
H -0.9493 1.9806 1.0228
H -3.6834 1.2560 -0.2759
H -3.3917 2.5871 0.9564

**C1=C(C2CC2)[C@H]1[C@@H]1CO1**

conformer	shape	relative energy (eV)
1	C1-C2-C3-C4 147°; C2-C6-C7-C8 -125°	0.000
2	C1-C2-C3-C4 -12°; C2-C6-C7-C8 -125°	0.073
3	C1-C2-C3-C4 -53°; C2-C6-C7-C8 -127°	0.074
4	C1-C2-C3-C4 -3°; C2-C6-C7-C8 -126°	0.074

19
C1=C(C2CC2)[C@H]1[C@@H]1CO1 conformer 1, 0.000 eV
C 1.3103 1.3746 -1.0629
C 0.1544 0.7985 -0.9547
C -1.1275 0.3509 -1.4638
C -1.6995 -0.9309 -0.9002
C -2.3067 0.3783 -0.5177
C 0.9862 0.8193 0.2988
C 1.6469 -0.4260 0.7798
C 1.4338 -0.9365 2.1334
O 2.6474 -0.2621 1.7928
H 2.0410 1.9021 -1.6451
H -1.3270 0.5618 -2.5041
H -1.1030 -1.4439 -0.1609
H -2.2404 -1.5664 -1.5834
H -2.1185 0.7480 0.4786
H -3.2649 0.6415 -0.9374
H 0.7249 1.5048 1.1049
H 1.9206 -1.1335 0.0019
H 1.5396 -1.9944 2.3378
H 0.7825 -0.3862 2.8022

19
C1=C(C2CC2)[C@H]1[C@@H]1CO1 conformer 2, 0.073 eV
C 0.4691 -1.5497 0.5254
C 0.6597 -0.3336 0.1141
C 1.2397 0.6185 -0.8209
C 2.2886 0.1371 -1.7890
C 0.9208 0.4641 -2.2948
C -0.2511 -0.4801 1.3021
C -1.7212 -0.2986 1.1524
C -2.4605 0.6587 1.9729
O -2.5296 -0.7421 2.2508
H 0.6400 -2.6056 0.4384
H 1.3285 1.6311 -0.4573
H 2.5629 -0.9043 -1.7184
H 3.0955 0.8133 -2.0237
H 0.7890 1.3694 -2.8668
H 0.2732 -0.3560 -2.5636
H 0.1160 -0.2031 2.2894
H -2.1243 -0.5578 0.1774
H -1.9187 1.2402 2.7094
H -3.3776 1.0985 1.6021

19
C1=C(C2CC2)[C@H]1[C@@H]1CO1 conformer 3, 0.074 eV
C -1.0328 -0.7219 -0.9829
C 0.0162 -0.4451 -0.2699
C 1.4288 -0.6258 0.0293
C 1.9367 -2.0394 0.2333
C 2.3028 -1.2877 -1.0051
C -1.2729 0.1662 0.2080
C -1.5248 1.6216 0.0212
C -1.9082 2.4829 1.1383
O -2.8822 2.0538 0.1835
H -1.4995 -1.2430 -1.7973
H 1.8806 0.1385 0.6435
H 1.2041 -2.8268 0.1479
H 2.6957 -2.1881 0.9854
H 1.8205 -1.5718 -1.9281
H 3.3145 -0.9262 -1.1028
H -1.7704 -0.2445 1.0864
H -1.0177 2.0738 -0.8262
H -1.6765 3.5401 1.1126
H -2.0148 2.0433 2.1229

19
C1=C(C2CC2)[C@H]1[C@@H]1CO1 conformer 4, 0.074 eV
C 0.1329 -1.4722 0.8917
C 0.3743 -0.7010 -0.1233
C 0.3301 -0.4319 -1.5531
C -0.1943 -1.5014 -2.4725
C -1.0262 -0.2847 -2.2119
C 0.7040 -0.1194 1.2257
C -0.1601 0.9330 1.8286
C 0.3885 2.2095 2.2826
O 0.0401 1.1922 3.2248
H -0.2251 -2.3988 1.2989
H 1.1120 0.2108 -1.9299
H -0.5004 -2.4260 -2.0074
H 0.2729 -1.6027 -3.4394
H -1.1158 0.4513 -2.9957
H -1.8880 -0.3906 -1.5715
H 1.7465 -0.0449 1.5317
H -1.2053 0.8998 1.5341
H 1.4526 2.3853 2.1790
H -0.2388 3.0915 2.3076

**C/C(=C/Cl)CN**

conformer	shape	relative energy (eV)
1	C1-C2-C5-N6 70°; C2-C5-N6-H13 -173°	0.000
2	C1-C2-C5-N6 -72°; C2-C5-N6-H13 -60°	0.018
3	C1-C2-C5-N6 -47°; C2-C5-N6-H13 76°	0.061
4	C1-C2-C5-N6 -180°; C2-C5-N6-H13 58°	0.131

14
C/C(=C/Cl)CN conformer 1, 0.000 eV
C -1.2953 0.6022 -0.8296
C -0.2222 -0.3317 -0.3573
C -0.4458 -1.6450 -0.3394
Cl 0.6986 -2.8239 0.2127
C 1.0541 0.2994 0.1158
N 0.8028 0.9977 1.3816
H -1.4855 1.3558 -0.0667
H -2.2214 0.0748 -1.0478
H -0.9722 1.1232 -1.7326
H -1.3741 -2.0874 -0.6655
H 1.8439 -0.4511 0.1775
H 1.3613 1.0480 -0.6169
H 1.6223 1.5214 1.6574
H 0.6335 0.3167 2.1109

14
C/C(=C/Cl)CN conformer 2, 0.018 eV
C -0.2796 -0.6117 -1.4235
C 0.2267 -0.4432 -0.0212
C 1.4271 -0.9249 0.3013
Cl 2.1406 -0.7891 1.8737
C -0.6634 0.2987 0.9401
N -0.7509 1.7406 0.7055
H -0.4563 0.3575 -1.8926
H 0.4261 -1.1607 -2.0435
H -1.2293 -1.1488 -1.4215
H 2.0641 -1.4400 -0.4012
H -0.3191 0.1459 1.9596
H -1.6728 -0.1110 0.8742
H 0.1697 2.1540 0.7792
H -1.0830 1.9328 -0.2302

14
C/C(=C/Cl)CN conformer 3, 0.061 eV
C 1.4859 -0.1444 0.3578
C 0.0333 -0.5007 0.2551
C -0.4399 -1.5278 0.9586
Cl -2.0888 -2.0552 0.9259
C -0.8037 0.3206 -0.6828
N -0.5539 1.7516 -0.4914
H 1.5989 0.8672 0.7473
H 2.0190 -0.8280 1.0147
H 1.9586 -0.1768 -0.6262
H 0.1767 -2.1247 1.6120
H -1.8561 0.1322 -0.4886
H -0.5977 -0.0183 -1.7069
H 0.3310 2.0188 -0.9013
H -1.2634 2.2855 -0.9741

14
C/C(=C/Cl)CN conformer 4, 0.131 eV
C 1.1095 0.1135 -1.4001
C -0.0181 0.0325 -0.4067
C -1.2619 0.0662 -0.8847
Cl -2.7474 -0.0061 0.0107
C 0.4699 -0.0765 1.0199
N -0.4580 -0.1742 2.1290
H 1.7428 0.9759 -1.1864
H 0.7457 0.1996 -2.4212
H 1.7406 -0.7739 -1.3326
H -1.4489 0.1473 -1.9442
H 1.1359 -0.9430 1.0581
H 1.1188 0.7861 1.1962
H -1.0599 -0.9772 2.0140
H -1.0690 0.6297 2.1479

**CC(=O)C[C@H](O)Oc1ccccc1**

conformer	shape	relative energy (eV)
1	C1-C2-C4-C5 124°; C2-C4-C5-O6 63°; C4-C5-O6-H20 -41°; C4-C5-O7-C8 -165°; C5-O7-C8-C9 166°; hydrogen bond O6-H···O3 1.94 Å	0.000
2	C1-C2-C4-C5 139°; C2-C4-C5-O6 61°; C4-C5-O6-H20 -45°; C4-C5-O7-C8 -166°; C5-O7-C8-C9 -10°; hydrogen bond O6-H···O3 1.92 Å	0.001
3	C1-C2-C4-C5 -110°; C2-C4-C5-O6 -174°; C4-C5-O6-H20 -59°; C4-C5-O7-C8 -164°; C5-O7-C8-C9 -9°	0.120
4	C1-C2-C4-C5 120°; C2-C4-C5-O6 64°; C4-C5-O6-H20 -41°; C4-C5-O7-C8 -75°; C5-O7-C8-C9 173°; hydrogen bond O6-H···O3 1.97 Å	0.124
5	C1-C2-C4-C5 -156°; C2-C4-C5-O6 -171°; C4-C5-O6-H20 174°; C4-C5-O7-C8 -158°; C5-O7-C8-C9 -113°	0.139